Computed conformers (gas phase, atoms numbered as in the SMILES, hydrogens last, ±0.1 kcal/mol)

C(=COc1ccccc1)=CC1CC1:

conformer,shape,energy above the lowest (kcal/mol)
1,C1-C2-O3-C4 4°; C2-O3-C4-C5 102°; C1-C10-C11-C12 76°,0.00
2,C1-C2-O3-C4 1°; C2-O3-C4-C5 92°; C1-C10-C11-C12 -149°,0.61
3,C1-C2-O3-C4 -2°; C2-O3-C4-C5 88°; C1-C10-C11-C12 -148°,0.63
4,C1-C2-O3-C4 -145°; C2-O3-C4-C5 24°; C1-C10-C11-C12 -145°,0.80
5,C1-C2-O3-C4 5°; C2-O3-C4-C5 74°; C1-C10-C11-C12 -4°,0.89

C(=COc1ccccc1)=Cc1ccco1:

conformer,shape,energy above the lowest (kcal/mol)
1,C1-C2-O3-C4 12°; C2-O3-C4-C5 -131°; C1-C10-C11-C12 178°,0.00
2,C1-C2-O3-C4 -144°; C2-O3-C4-C5 26°; C1-C10-C11-C12 -179°,1.05
3,C1-C2-O3-C4 145°; C2-O3-C4-C5 -25°; C1-C10-C11-C12 -1°,1.56

C(=Cc1ccccc1)=Cc1cccs1:

conformer,shape,energy above the lowest (kcal/mol)
1,C1-C2-C3-C4 5°; C1-C9-C10-C11 -179°,0.00
2,C1-C2-C3-C4 177°; C1-C9-C10-C11 -5°,0.85
3,C1-C2-C3-C4 3°; C1-C9-C10-C11 0°,0.85

C(=Cc1ccccc1)=Cc1ccncc1:

conformer,shape,energy above the lowest (kcal/mol)
1,C1-C2-C3-C4 -3°; C1-C9-C10-C11 177°,0.00
2,C1-C2-C3-C4 0°; C1-C9-C10-C11 178°,0.01

C(=Cc1ccco1)=CC1CC1:

conformer,shape,energy above the lowest (kcal/mol)
1,C1-C2-C3-C4 -180°; C1-C8-C9-C10 -11°,0.00
2,C1-C2-C3-C4 3°; C1-C8-C9-C10 -147°,0.34
3,C1-C2-C3-C4 0°; C1-C8-C9-C10 77°,0.59
4,C1-C2-C3-C4 179°; C1-C8-C9-C10 -152°,2.50

C(=Cc1cccs1)=CC1CC1:

conformer,shape,energy above the lowest (kcal/mol)
1,C1-C2-C3-C4 180°; C1-C8-C9-C10 -80°,0.00
2,C1-C2-C3-C4 178°; C1-C8-C9-C10 -146°,0.09
3,C1-C2-C3-C4 -5°; C1-C8-C9-C10 -144°,1.04
4,C1-C2-C3-C4 3°; C1-C8-C9-C10 11°,1.18
5,C1-C2-C3-C4 178°; C1-C8-C9-C10 -147°,2.78